## Effects of one substituent, calculated (isolated molecules, 298.15 K, ±2 kJ/mol)

### Bond dissociation enthalpy

substituent: molecule, product, bond dissociation enthalpy (kJ/mol)
- 4-pyridyl: CC(=O)CC(N)c1ccncc1, CC(=O)C[C](N)c1ccncc1 + [H], 339.8
- 4-methylphenyl: CC(=O)CC(N)c1ccc(C)cc1, CC(=O)C[C](N)c1ccc(C)cc1 + [H], 346.4
- tert-butyl: CC(=O)CC(N)C(C)(C)C, CC(=O)C[C](N)C(C)(C)C + [H], 378.4
- fluoromethyl: CC(=O)CC(N)CF, CC(=O)C[C](N)CF + [H], 382.4
- H: CC(=O)CCN, CC(=O)C[CH]N + [H], 385.1
- hydroxymethyl: CC(=O)CC(N)CO, CC(=O)C[C](N)CO + [H], 386.3
- carboxymethyl: CC(=O)CC(N)CC(=O)O, CC(=O)C[C](N)CC(=O)O + [H], 386.3
- hydroxy: CC(=O)CC(N)O, CC(=O)C[C](N)O + [H], 392.9

substituent: molecule, product, bond dissociation enthalpy (kJ/mol)
- 2-thienyl: CCOC(=S)Cc1cccs1, CCO[C]=S + [CH2]c1cccs1, 309.4
- formyl: CCOC(=S)CC=O, CCO[C]=S + [CH2]C=O, 338.0
- methylthio: CCOC(=S)CSC, CCO[C]=S + [CH2]SC, 341.6
- carbamoyl: CCOC(=S)CC(N)=O, CCO[C]=S + [CH2]C(N)=O, 358.4
- bromo: CCOC(=S)CBr, CCO[C]=S + [CH2]Br, 361.7
- silyl: CCOC(=S)C[SiH3], CCO[C]=S + [CH2][SiH3], 371.1
- difluoromethyl: CCOC(=S)CC(F)F, CCO[C]=S + [CH2]C(F)F, 377.5
- 2-hydroxyethyl: CCOC(=S)CCCO, CCO[C]=S + [CH2]CCO, 382.1

### Proton affinity

substituent: molecule, product, proton affinity (kJ/mol)
- cyano: N#Cc1ccnc(C(=O)O)n1, N#Cc1ccnc(C(=O)O)[nH+]1, 839.2
- methylsulfonyl: CS(=O)(=O)c1ccnc(C(=O)O)n1, CS(=O)(=O)c1ccnc(C(=O)O)[nH+]1, 859.6
- bromo: O=C(O)c1nccc(Br)n1, O=C(O)c1nccc(Br)[nH+]1, 871.8
- mercapto: O=C(O)c1nccc(S)n1, O=C(O)c1nccc(S)[nH+]1, 883.5
- ethynyl: C#Cc1ccnc(C(=O)O)n1, C#Cc1ccnc(C(=O)O)[nH+]1, 894.2
- methylthio: CSc1ccnc(C(=O)O)n1, CSc1ccnc(C(=O)O)[nH+]1, 897.6
- methoxycarbonyl: COC(=O)c1ccnc(C(=O)O)n1, COC(=O)c1ccnc(C(=O)O)[nH+]1, 899.2
- ethyl: CCc1ccnc(C(=O)O)n1, CCc1ccnc(C(=O)O)[nH+]1, 910.1